Calculated reaction enthalpies from bond strengths (gas phase, 298.15 K, bond dissociation enthalpies in kJ/mol, ±2 kJ/mol)

C=C(c1ccco1)C1CO1 + C → C=C(C)C1CO1 + c1ccoc1; broken C-C in C=C(c1ccco1)C1CO1 521, C-H in C 438; formed C-C in C=C(C)C1CO1 420, C-H in c1ccoc1 502; ΔH 959 - 922 = 37 kJ/mol

C=CC(CF)CC(C=C)c1ccco1 + O → C=CC(CO)c1ccco1 + C=CCCF; broken C-C in C=CC(CF)CC(C=C)c1ccco1 323, O-H in O 496; formed C-O in C=CC(CO)c1ccco1 403, C-H in C=CCCF 360; ΔH 819 - 763 = 56 kJ/mol